Deprotonation enthalpies (computed, gas phase, 298.15 K, ±2 kJ/mol)

**C=CC(NC=CCl)C(=C)C**

ion formed             atom  deprotonation enthalpy (kJ/mol)
C=CC([N-]C=CCl)C(=C)C  N     1504

**C=CC(NC=CF)S(C)=O**

ion formed              atom  deprotonation enthalpy (kJ/mol)
C=CC([N-]C=CF)S(C)=O    N     1472
C=C[C-](NC=CF)S(C)=O    C     1499
C=CC(NC=CF)S([CH2-])=O  C     1521

**C=CC(NC=CN)C(=O)OC**

ion formed              atom  deprotonation enthalpy (kJ/mol)
C=C[C-](NC=CN)C(=O)OC   C     1473
C=CC([N-]C=CN)C(=O)OC   N     1539
C=CC(NC=C[NH-])C(=O)OC  N     1547

**C=CC(NC=CNC(C)=O)B(O)O**

ion formed                   atom  deprotonation enthalpy (kJ/mol)
C=CC(NC=C[N-]C(C)=O)B(O)O    N     1437
C=CC(NC=CNC(C)=O)B([O-])O    O     1457
C=CC([N-]C=CNC(C)=O)B(O)O    N     1465
C=CC(NC=CNC([CH2-])=O)B(O)O  C     1511

**C=CC(NC=CNC(C)=O)C1CO1**

ion formed                   atom  deprotonation enthalpy (kJ/mol)
C=CC(NC=C[N-]C(C)=O)C1CO1    N     1456
C=CC([N-]C=CNC(C)=O)C1CO1    N     1481
C=CC(NC=CNC([CH2-])=O)C1CO1  C     1563

**C=CC(NC=CNC(C)=O)[N+](=O)[O-]**

ion formed                          atom  deprotonation enthalpy (kJ/mol)
C=C[C-](NC=CNC(C)=O)[N+](=O)[O-]    C     1408
C=CC([N-]C=CNC(C)=O)[N+](=O)[O-]    N     1434
C=CC(NC=C[N-]C(C)=O)[N+](=O)[O-]    N     1435
C=CC(NC=CNC([CH2-])=O)[N+](=O)[O-]  C     1516

**C=CC(NC=COC(F)(F)F)C(=O)OC**

ion formed                     atom  deprotonation enthalpy (kJ/mol)
C=C[C-](NC=COC(F)(F)F)C(=O)OC  C     1447
C=CC([N-]C=COC(F)(F)F)C(=O)OC  N     1482